# Computed conformers (isolated molecules, atoms numbered as in the SMILES, hydrogens last, machine-learned potential, ±0.1 kcal/mol)

## C=CC[C@H]1C=C(C(C)(C)C)C1

{"conformer": "1", "shape": "C1-C2-C3-C4 118°; C2-C3-C4-C5 -171°; C5-C6-C7-C8 1°", "relative_energy_kcal_per_mol": 0.00}
{"conformer": "2", "shape": "C1-C2-C3-C4 -113°; C2-C3-C4-C5 71°; C5-C6-C7-C8 2°", "relative_energy_kcal_per_mol": 0.09}
{"conformer": "3", "shape": "C1-C2-C3-C4 -119°; C2-C3-C4-C5 -171°; C5-C6-C7-C8 -120°", "relative_energy_kcal_per_mol": 0.23}
{"conformer": "4", "shape": "C1-C2-C3-C4 -114°; C2-C3-C4-C5 -45°; C5-C6-C7-C8 1°", "relative_energy_kcal_per_mol": 0.39}

## OCCc1cc([SiH3])on1

{"conformer": "1", "shape": "H10-O1-C2-C3 67°; O1-C2-C3-C4 -64°; C2-C3-C4-C5 -171°; hydrogen bond O1-H···N9 2.15 Å", "relative_energy_kcal_per_mol": 0.00}
{"conformer": "2", "shape": "H10-O1-C2-C3 -177°; O1-C2-C3-C4 67°; C2-C3-C4-C5 -64°", "relative_energy_kcal_per_mol": 1.65}
{"conformer": "3", "shape": "H10-O1-C2-C3 -73°; O1-C2-C3-C4 62°; C2-C3-C4-C5 -80°", "relative_energy_kcal_per_mol": 1.78}
{"conformer": "4", "shape": "H10-O1-C2-C3 68°; O1-C2-C3-C4 176°; C2-C3-C4-C5 -73°", "relative_energy_kcal_per_mol": 2.50}
{"conformer": "5", "shape": "H10-O1-C2-C3 -67°; O1-C2-C3-C4 -180°; C2-C3-C4-C5 -70°", "relative_energy_kcal_per_mol": 2.99}

## CN(CN)C(=O)CS

{"conformer": "1", "shape": "C1-N2-C3-N4 -116°; N2-C3-N4-H14 57°; C1-N2-C5-O6 -174°; N2-C5-C7-S8 -77°; C5-C7-S8-H18 -58°", "relative_energy_kcal_per_mol": 0.00}
{"conformer": "2", "shape": "C1-N2-C3-N4 -82°; N2-C3-N4-H14 -78°; C1-N2-C5-O6 166°; N2-C5-C7-S8 -75°; C5-C7-S8-H18 -55°", "relative_energy_kcal_per_mol": 0.61}
{"conformer": "3", "shape": "C1-N2-C3-N4 -80°; N2-C3-N4-H14 -79°; C1-N2-C5-O6 161°; N2-C5-C7-S8 -163°; C5-C7-S8-H18 -18°", "relative_energy_kcal_per_mol": 0.78}
{"conformer": "4", "shape": "C1-N2-C3-N4 74°; N2-C3-N4-H14 60°; C1-N2-C5-O6 5°; N2-C5-C7-S8 -180°; C5-C7-S8-H18 2°", "relative_energy_kcal_per_mol": 1.11}
{"conformer": "5", "shape": "C1-N2-C3-N4 -73°; N2-C3-N4-H14 -74°; C1-N2-C5-O6 -1°; N2-C5-C7-S8 88°; C5-C7-S8-H18 54°", "relative_energy_kcal_per_mol": 1.30}

## CN(/C=C/F)CCN

{"conformer": "1", "shape": "C1-N2-C3-C4 6°; C1-N2-C6-C7 -77°; N2-C6-C7-N8 -63°; C6-C7-N8-H18 175°", "relative_energy_kcal_per_mol": 0.00}
{"conformer": "2", "shape": "C1-N2-C3-C4 5°; C1-N2-C6-C7 63°; N2-C6-C7-N8 63°; C6-C7-N8-H18 61°", "relative_energy_kcal_per_mol": 0.59}
{"conformer": "3", "shape": "C1-N2-C3-C4 -6°; C1-N2-C6-C7 -68°; N2-C6-C7-N8 -180°; C6-C7-N8-H18 -69°", "relative_energy_kcal_per_mol": 1.24}
{"conformer": "4", "shape": "C1-N2-C3-C4 6°; C1-N2-C6-C7 67°; N2-C6-C7-N8 179°; C6-C7-N8-H18 59°", "relative_energy_kcal_per_mol": 1.26}